# Calculated electron affinities of radicals (isolated molecules, 298.15 K, ±0.5 kcal/mol)

radical: anion | electron affinity (kcal/mol)
CO[CH]C(=O)NCOC: CO[CH-]C(=O)NCOC | 30.4
CO[CH]C(=O)NCSC: CO[CH-]C(=O)NCSC | 32.0
CO[CH]C(=O)NCC=O: CO[CH-]C(=O)NCC=O | 32.4
CO[CH]C(=O)NCS: CO[CH-]C(=O)NCS | 32.8
CS(=O)CNC(=O)[CH]N: CS(=O)CNC(=O)[CH-]N | 33.4
CSCC(=O)NCC[NH]: CSCC(=O)NCC[NH-] | 34.1
CO[CH]C(=O)NCC#N: CO[CH-]C(=O)NCC#N | 36.5
CS(=O)[CH]NC(=O)CN: CS(=O)[CH-]NC(=O)CN | 37.6
COCC(=O)N[CH]C#N: COCC(=O)N[CH-]C#N | 38.4
CS[CH]C(=O)NCCN: CS[CH-]C(=O)NCCN | 42.5
COCC(=O)N[CH]C=O: COCC(=O)N[CH-]C=O | 43.6
COCNC(=O)[CH]CO: COCNC(=O)[CH-]CO | 46.1
CS[CH]C(=O)NCO: CS[CH-]C(=O)NCO | 46.7
[CH2]S(=O)CNC(=O)CN: [CH2-]S(=O)CNC(=O)CN | 50.3
CS[CH]C(=O)NCCl: CS[CH-]C(=O)NCCl | 51.0
COCC(=O)NC[S]: COCC(=O)NC[S-] | 58.6
CSCC(=O)NC[O]: CSCC(=O)NC[O-] | 59.8
COCNC(=O)[CH]C#N: COCNC(=O)[CH-]C#N | 65.7
CSCC(=O)[N]CCN: CSCC(=O)[N-]CCN | 68.0
COC[N]C(=O)COC: COC[N-]C(=O)COC | 69.7
CSCC(=O)[N]CO: CSCC(=O)[N-]CO | 72.2
COCC(=O)[N]CSC: COCC(=O)[N-]CSC | 72.3
COCC(=O)[N]CS: COCC(=O)[N-]CS | 74.5
COC[N]C(=O)CCO: COC[N-]C(=O)CCO | 75.6
COCC(=O)[N]CC=O: COCC(=O)[N-]CC=O | 76.1
C[N]C(=O)C[N+](=O)[O-]: C[N-]C(=O)C[N+](=O)[O-] | 77.4
CSCC(=O)[N]CCl: CSCC(=O)[N-]CCl | 78.0
COC[N]C(=O)CC#N: COC[N-]C(=O)CC#N | 80.3
COCC(=O)[N]CC#N: COCC(=O)[N-]CC#N | 82.3